Computed conformers (gas phase, atoms numbered as in the SMILES, hydrogens last, from a machine-learned potential, ±0.1 kcal/mol):

c1nnn(CO[C@H]2CCC[C@H]3C[C@H]4CCC[C@@H]4CC[C@@H]32)n1

| conformer | shape | ΔE (kcal/mol) |
| --- | --- | --- |
| 1 | N3-N4-C5-O6 97°; N4-C5-O6-C7 -69°; C5-O6-C7-C8 102°; O6 on C7 equatorial; C12 on C11 equatorial; C19 on C20 equatorial | 0.00 |
| 2 | N3-N4-C5-O6 -81°; N4-C5-O6-C7 -69°; C5-O6-C7-C8 103°; O6 on C7 equatorial; C12 on C11 equatorial; C19 on C20 equatorial | 0.44 |
| 3 | N3-N4-C5-O6 -109°; N4-C5-O6-C7 69°; C5-O6-C7-C8 -85°; O6 on C7 equatorial; C12 on C11 equatorial; C19 on C20 equatorial | 1.14 |
| 4 | N3-N4-C5-O6 -68°; N4-C5-O6-C7 -68°; C5-O6-C7-C8 -43°; O6 on C7 equatorial; C12 on C11 equatorial; C19 on C20 equatorial | 1.55 |
| 5 | N3-N4-C5-O6 -100°; N4-C5-O6-C7 66°; C5-O6-C7-C8 61° | 1.78 |

c1nnn(CO[C@H]2CCC[C@@H]3C[C@H]4CCC[C@@H]4CC[C@H]32)n1

| conformer | shape | ΔE (kcal/mol) |
| --- | --- | --- |
| 1 | N3-N4-C5-O6 -98°; N4-C5-O6-C7 77°; C5-O6-C7-C8 93°; O6 on C7 axial; C12 on C11 equatorial; C19 on C20 equatorial | 0.00 |
| 2 | N3-N4-C5-O6 -96°; N4-C5-O6-C7 78°; C5-O6-C7-C8 92°; O6 on C7 axial; C12 on C11 equatorial; C19 on C20 equatorial | 0.01 |
| 3 | N3-N4-C5-O6 -96°; N4-C5-O6-C7 77°; C5-O6-C7-C8 89°; O6 on C7 axial; C12 on C11 equatorial; C19 on C20 equatorial | 0.05 |
| 4 | N3-N4-C5-O6 87°; N4-C5-O6-C7 80°; C5-O6-C7-C8 88°; O6 on C7 axial; C12 on C11 equatorial; C19 on C20 equatorial | 0.46 |
| 5 | N3-N4-C5-O6 -79°; N4-C5-O6-C7 -69°; C5-O6-C7-C8 102°; O6 on C7 axial; C12 on C11 equatorial; C19 on C20 equatorial | 0.96 |